Calculated proton affinities (gas phase, 298.15 K, ±3 kJ/mol)

O=C(CC1CC1)c1ccccc1

| ion formed | atom | proton affinity (kJ/mol) |
| --- | --- | --- |
| [OH+]=C(CC1CC1)c1ccccc1 | O | 889.3 |

O=C(CCO)c1cccc(Br)c1

| ion formed | atom | proton affinity (kJ/mol) |
| --- | --- | --- |
| OCCC(=[OH+])c1cccc(Br)c1 | O | 880.5 |

O=C(CCO)c1cccc([N+](=O)[O-])c1

| ion formed | atom | proton affinity (kJ/mol) |
| --- | --- | --- |
| O=[N+]([O-])c1cccc(C(=[OH+])CCO)c1 | O | 860.4 |

O=C(CCc1ccccc1)c1cccc(CO)c1

| ion formed | atom | proton affinity (kJ/mol) |
| --- | --- | --- |
| OCc1cccc(C(=[OH+])CCc2ccccc2)c1 | O | 895.4 |
| O=C(CCc1ccccc1)c1cccc(C[OH2+])c1 | O | 825.5 |

O=C(CCc1ccccc1)c1cccc(Cl)c1

| ion formed | atom | proton affinity (kJ/mol) |
| --- | --- | --- |
| [OH+]=C(CCc1ccccc1)c1cccc(Cl)c1 | O | 876.7 |

O=C(CCc1ccccc1)c1cccc(F)c1

| ion formed | atom | proton affinity (kJ/mol) |
| --- | --- | --- |
| [OH+]=C(CCc1ccccc1)c1cccc(F)c1 | O | 877.5 |

O=C(CCc1ccccc1)c1cccc(S)c1

| ion formed | atom | proton affinity (kJ/mol) |
| --- | --- | --- |
| [OH+]=C(CCc1ccccc1)c1cccc(S)c1 | O | 868.8 |
| O=C(CCc1ccccc1)c1cccc([SH2+])c1 | S | 809.8 |

O=C(CCl)c1cccc(Br)c1

| ion formed | atom | proton affinity (kJ/mol) |
| --- | --- | --- |
| [OH+]=C(CCl)c1cccc(Br)c1 | O | 839.7 |